Electron affinities of radicals (calculated, gas phase, 298.15 K, ±0.4 kcal/mol)

radical: anion; electron affinity (kcal/mol)
[CH2]S(=O)CN=CBr: [CH2-]S(=O)CN=CBr; 47.1
CS(=O)[CH]N=CBr: CS(=O)[CH-]N=CBr; 52.3